# Effects of one substituent, computed (isolated molecules, 298.15 K, ±0.02 eV)

## Bond dissociation enthalpy

substituent: molecule | product | bond dissociation enthalpy (eV)
vinyl: C=CCNC(=O)CN=[N+]=[N-] | C=C[CH]NC(=O)CN=[N+]=[N-] + [H] | 3.444
formyl: [N-]=[N+]=NCC(=O)NCC=O | [N-]=[N+]=NCC(=O)N[CH]C=O + [H] | 3.503
phenyl: [N-]=[N+]=NCC(=O)NCc1ccccc1 | [N-]=[N+]=NCC(=O)N[CH]c1ccccc1 + [H] | 3.573
mercapto: [N-]=[N+]=NCC(=O)NCS | [N-]=[N+]=NCC(=O)N[CH]S + [H] | 3.991
methyl: CCNC(=O)CN=[N+]=[N-] | C[CH]NC(=O)CN=[N+]=[N-] + [H] | 4.028
benzyl: [N-]=[N+]=NCC(=O)NCCc1ccccc1 | [N-]=[N+]=NCC(=O)N[CH]Cc1ccccc1 + [H] | 4.043
H: CNC(=O)CN=[N+]=[N-] | [CH2]NC(=O)CN=[N+]=[N-] + [H] | 4.065
acetoxy: CC(=O)OCNC(=O)CN=[N+]=[N-] | CC(=O)O[CH]NC(=O)CN=[N+]=[N-] + [H] | 4.263

substituent: molecule | product | bond dissociation enthalpy (eV)
H: C=CCC(OC)OC | [CH2]OC(CC=C)OC + [H] | 4.166
mercapto: C=CCC(S)(OC)OC | [CH2]OC(S)(CC=C)OC + [H] | 4.185
cyclopropyl: C=CCC(OC)(OC)C1CC1 | [CH2]OC(CC=C)(OC)C1CC1 + [H] | 4.187
4-methoxyphenyl: C=CCC(OC)(OC)c1ccc(OC)cc1 | [CH2]OC(CC=C)(OC)c1ccc(OC)cc1 + [H] | 4.192
4-aminophenyl: C=CCC(OC)(OC)c1ccc(N)cc1 | [CH2]OC(CC=C)(OC)c1ccc(N)cc1 + [H] | 4.212
4-cyanophenyl: C=CCC(OC)(OC)c1ccc(C#N)cc1 | [CH2]OC(CC=C)(OC)c1ccc(C#N)cc1 + [H] | 4.221
cyano: C=CCC(C#N)(OC)OC | [CH2]OC(C#N)(CC=C)OC + [H] | 4.232
hydroxy: C=CCC(O)(OC)OC | [CH2]OC(O)(CC=C)OC + [H] | 4.232

## Deprotonation enthalpy

substituent: molecule | product | deprotonation enthalpy (eV)
bromo: CC(=O)Oc1cc(Br)[nH]n1 | CC(=O)Oc1cc(Br)[n-]n1 | 14.459
fluoro: CC(=O)Oc1cc(F)[nH]n1 | CC(=O)Oc1cc(F)[n-]n1 | 14.491
carbamoyl: CC(=O)Oc1cc(C(N)=O)[nH]n1 | CC(=O)Oc1cc(C(N)=O)[n-]n1 | 14.584
vinyl: C=Cc1cc(OC(C)=O)n[nH]1 | C=Cc1cc(OC(C)=O)n[n-]1 | 14.712
methoxy: COc1cc(OC(C)=O)n[nH]1 | COc1cc(OC(C)=O)n[n-]1 | 14.775
dimethylamino: CC(=O)Oc1cc(N(C)C)[nH]n1 | CC(=O)Oc1cc(N(C)C)[n-]n1 | 14.845
tert-butyl: CC(=O)Oc1cc(C(C)(C)C)[nH]n1 | CC(=O)Oc1cc(C(C)(C)C)[n-]n1 | 14.858
methyl: CC(=O)Oc1cc(C)[nH]n1 | CC(=O)Oc1cc(C)[n-]n1 | 14.938